Distorted molecules: calculated positions (nm) and forces (kJ/mol/nm, ±9); atoms in the order of the SMILES, hydrogens last

# O=[N+]([O-])CSSCC(F)(F)F

Energy above the relaxed shape: 104.2 kJ/mol

O1: at (-0.2767, 0.0567, -0.2135); force (6210, 171, 868)
N2: at (-0.1320, 0.0618, -0.1932); force (-4373, 536, -380)
O3: at (-0.0697, 0.1561, -0.1465); force (-1173, -839, -503)
C4: at (-0.0529, -0.0600, -0.2289); force (-648, 69, -27)
S5: at (-0.0158, -0.1590, -0.0831); force (-10, -13, 30)
S6: at (0.1500, -0.0697, -0.0072); force (14, -1, -26)
C7: at (0.0845, 0.0484, 0.1131); force (9, -11, 10)
C8: at (0.0592, -0.0133, 0.2485); force (-28, -19, 15)
F9: at (-0.0299, -0.1125, 0.2430); force (16, 24, -3)
F10: at (0.0114, 0.0792, 0.3326); force (12, -6, -10)
F11: at (0.1711, -0.0625, 0.3022); force (-9, 11, -7)
H12: at (0.0383, -0.0263, -0.2768); force (-9, 74, -5)
H13: at (-0.1154, -0.1198, -0.2944); force (-1, 2, 9)
H14: at (0.1603, 0.1257, 0.1250); force (8, -1, 3)
H15: at (-0.0066, 0.0941, 0.0757); force (-18, 1, 26)

# C=C(CC)CO/C=C\C

Energy above the relaxed shape: 154.4 kJ/mol

C1: at (0.2361, -0.0523, -0.0703); force (-3140, -1153, 4232)
C2: at (0.1082, -0.0887, -0.0425); force (2318, 174, 4110)
C3: at (0.0567, -0.1130, 0.1039); force (1300, 2176, -253)
C4: at (0.1658, -0.0860, 0.2153); force (-458, 1628, -1353)
C5: at (0.0113, -0.1076, -0.1427); force (-4838, -3186, 2216)
O6: at (-0.1130, -0.0313, -0.1156); force (2089, 276, -876)
C7: at (-0.0805, 0.1019, -0.1314); force (-3060, 1665, 1773)
C8: at (-0.1622, 0.1975, -0.0722); force (-116, -3558, -628)
C9: at (-0.2911, 0.1612, 0.0145); force (3329, 2063, -1492)
H10: at (0.2555, -0.0398, -0.1646); force (1510, 834, -4998)
H11: at (0.3105, -0.0389, 0.0037); force (473, 47, 481)
H12: at (0.0206, -0.2120, 0.1152); force (-350, -1031, -104)
H13: at (-0.0309, -0.0450, 0.1193); force (685, -498, -71)
H14: at (0.2020, 0.0268, 0.2082); force (-575, -2356, 205)
H15: at (0.2496, -0.1562, 0.2020); force (-208, 443, 194)
H16: at (0.1172, -0.1015, 0.3114); force (256, 37, 113)
H17: at (0.0495, -0.0882, -0.2313); force (1290, 1163, -4343)
H18: at (-0.0285, -0.2159, -0.1450); force (685, 1431, 112)
H19: at (0.0027, 0.1289, -0.1934); force (320, -97, -164)
H20: at (-0.1446, 0.2967, -0.0989); force (287, 1448, -147)
H21: at (-0.3768, 0.1920, -0.0414); force (-647, -16, -9)
H22: at (-0.2707, 0.2244, 0.1000); force (-772, -175, 536)
H23: at (-0.2833, 0.0588, 0.0344); force (-379, -1315, 465)

# C/C=C(/C)[N+](=O)[O-]

Energy above the relaxed shape: 58.8 kJ/mol

C1: at (0.1464, 0.1461, -0.0123); force (-19, -1062, -352)
C2: at (0.0711, 0.0303, 0.0484); force (-817, -1469, -466)
C3: at (-0.0371, -0.0422, -0.0016); force (2975, 1776, 3126)
C4: at (-0.1129, -0.1472, 0.0806); force (4241, 443, -737)
N5: at (-0.0925, 0.0041, -0.1213); force (-2120, -1056, -766)
O6: at (-0.2158, -0.0176, -0.1210); force (488, 783, -1087)
O7: at (-0.0261, 0.0486, -0.2143); force (-333, 68, 468)
H8: at (0.2229, 0.1106, -0.0821); force (79, -122, 312)
H9: at (0.0885, 0.2118, -0.0730); force (-758, 385, -241)
H10: at (0.1920, 0.2016, 0.0663); force (434, 386, 484)
H11: at (0.1147, -0.0077, 0.1429); force (-548, 297, -533)
H12: at (-0.0421, -0.1747, 0.1633); force (-944, 117, -657)
H13: at (-0.1223, -0.2265, 0.0124); force (-429, -1461, -457)
H14: at (-0.2044, -0.1162, 0.1124); force (-2250, 916, 907)

# CC[C@H](F)CCOC

Energy above the relaxed shape: 54.3 kJ/mol

C1: at (-0.1482, -0.0957, -0.2776); force (8444, 112, -3652)
C2: at (-0.0569, 0.0157, -0.2148); force (-1202, -389, 197)
C3: at (-0.0454, -0.0035, -0.0654); force (119, 72, 31)
F4: at (-0.1747, -0.0066, -0.0112); force (-17, 6, 0)
C5: at (0.0311, 0.1070, 0.0039); force (-21, -14, 42)
C6: at (0.0469, 0.0828, 0.1524); force (39, 11, -24)
O7: at (0.1279, -0.0316, 0.1701); force (-9, 22, -6)
C8: at (0.1427, -0.0639, 0.3062); force (-16, -12, 6)
H9: at (-0.2372, -0.1001, -0.2423); force (-5517, -227, 2223)
H10: at (-0.0888, -0.1919, -0.2663); force (-1092, 798, 125)
H11: at (-0.1427, -0.0784, -0.3897); force (-618, -192, 1207)
H12: at (-0.1034, 0.1127, -0.2336); force (62, 97, 49)
H13: at (0.0442, 0.0201, -0.2557); force (-169, -295, -206)
H14: at (-0.0007, -0.1005, -0.0423); force (-14, 21, -11)
H15: at (0.1300, 0.1153, -0.0415); force (3, 2, 0)
H16: at (-0.0216, 0.2012, -0.0122); force (8, 0, 0)
H17: at (-0.0510, 0.0671, 0.1988); force (-14, -5, 11)
H18: at (0.0937, 0.1695, 0.2004); force (-3, -11, 0)
H19: at (0.2068, -0.1513, 0.3122); force (3, -4, 7)
H20: at (0.0460, -0.0868, 0.3521); force (16, 10, -3)
H21: at (0.1890, 0.0185, 0.3615); force (-2, -4, 3)

# C#CCN(Cl)C(=O)O

Energy above the relaxed shape: 33.0 kJ/mol

C1: at (-0.2065, -0.0524, -0.1632); force (2971, -782, 4510)
C2: at (-0.1383, -0.0705, -0.0593); force (-3031, 1003, -4725)
C3: at (-0.0574, -0.0880, 0.0563); force (1142, -2146, 520)
N4: at (0.0795, -0.0374, 0.0443); force (69, -1279, -948)
Cl5: at (0.1732, -0.1180, -0.0807); force (-559, 505, 781)
C6: at (0.0955, 0.0954, 0.0606); force (1298, 2442, 260)
O7: at (0.0178, 0.1678, 0.1207); force (523, -849, -600)
O8: at (0.2178, 0.1423, 0.0128); force (-1489, -1640, 208)
H9: at (-0.2639, -0.0347, -0.2477); force (-610, 142, -892)
H10: at (-0.0999, -0.0413, 0.1411); force (-366, 564, 809)
H11: at (-0.0494, -0.1980, 0.0793); force (-7, 1015, -179)
H12: at (0.2178, 0.2326, 0.0405); force (59, 1025, 258)

# COC(=O)CN(C=O)C[S@](C)=O

Energy above the relaxed shape: 681.6 kJ/mol

C1: at (0.2165, 0.1364, 0.1268); force (-3329, -907, -4439)
O2: at (0.1386, 0.0284, 0.0571); force (17, -2590, 1041)
C3: at (0.0768, -0.0739, 0.1561); force (3675, 8208, -3077)
O4: at (0.0979, -0.0434, 0.2653); force (-141, -992, 4010)
C5: at (0.0085, -0.1743, 0.0926); force (4303, 1531, -9721)
N6: at (-0.0482, -0.1181, -0.0655); force (728, -1593, 8507)
C7: at (0.0197, -0.1262, -0.1735); force (3076, -2749, 3657)
O8: at (-0.0237, -0.1086, -0.2766); force (-2676, 2140, -7975)
C9: at (-0.1761, -0.0892, -0.0549); force (-5125, 3069, -6515)
S10: at (-0.2138, 0.0867, -0.0208); force (1690, 538, -136)
C11: at (-0.0852, 0.1671, -0.1228); force (-9884, 4955, -3347)
O12: at (-0.1420, 0.0921, 0.1050); force (15, 506, 3884)
H13: at (0.2873, 0.1002, 0.1892); force (2385, -914, 1463)
H14: at (0.1371, 0.1810, 0.1756); force (-956, 1608, 1470)
H15: at (0.2399, 0.1921, 0.0337); force (706, -5, 1136)
H16: at (-0.0539, -0.2038, 0.1556); force (-5971, -3322, 4066)
H17: at (0.0918, -0.2362, 0.0618); force (-388, -1140, -20)
H18: at (0.1049, -0.1795, -0.1505); force (3043, -738, -64)
H19: at (-0.2389, -0.0923, -0.1706); force (1849, -727, 2857)
H20: at (-0.2281, -0.1439, 0.0135); force (-1494, -1175, 1739)
H21: at (-0.0029, 0.1202, -0.1145); force (5671, -3002, 243)
H22: at (-0.1579, 0.1557, -0.2166); force (2517, -87, 447)
H23: at (-0.0891, 0.2859, -0.1183); force (288, -2617, 775)